Deprotonation enthalpies of C#Cc1oc(NC(C)=O)cc1CN, computed (isolated molecules, 298.15 K, machine-learned potential, ±0.6 kcal/mol)

ion formed                  atom  deprotonation enthalpy (kcal/mol)
C#Cc1oc([N-]C(C)=O)cc1CN    N     336.7
C#Cc1oc(NC([CH2-])=O)cc1CN  C     361.8
[C-]#Cc1oc(NC(C)=O)cc1CN    C     363.0
C#Cc1oc(NC(C)=O)cc1C[NH-]   N     386.5